Calculated reaction energies (isolated molecules, 298.15 K, machine-learned potential, ±0.5 kcal/mol):

reaction: heat of reaction (kcal/mol) | Gibbs energy of reaction (kcal/mol)
acetonitrile, CC#N + CC1C=C1B(O)O ⇌ N#CCC1C=C1B(O)O + methane, C: -5.3 | -3.3
hydrogen cyanide, C#N + CCC1C=C1B(O)O ⇌ N#CCC1C=C1B(O)O + methane, C: -12.9 | -11.9
NC(=O)CC1C=C1B(O)O ⇌ N#CCC1C=C1B(O)O + water, O: 21.0 | 9.2
N#CCC1C(Br)C1(Br)B(O)O ⇌ N#CCC1C=C1B(O)O + bromine, BrBr: 42.2 | 30.4
N#CCC1C(Br)C1B(O)O ⇌ N#CCC1C=C1B(O)O + hydrogen bromide, Br: 33.3 | 22.4
N#CCC1(Cl)C=C1B(O)O + hydrogen chloride, Cl ⇌ N#CCC1C=C1B(O)O + chlorine, ClCl: 32.0 | 31.4
N#CCC1CC1(Br)B(O)O ⇌ N#CCC1C=C1B(O)O + hydrogen bromide, Br: 35.4 | 24.0
N#CCC1CC1(Cl)B(O)O ⇌ N#CCC1C=C1B(O)O + hydrogen chloride, Cl: 33.6 | 22.4
N#CCC1CC1(Br)C1CC1 ⇌ N#CCC1C=C1C1CC1 + hydrogen bromide, Br: 34.9 | 23.4
N#CCC1CC1(O)C1CC1 ⇌ N#CCC1C=C1C1CC1 + water, O: 31.4 | 19.3
N#CCC1C(Br)C1C1CC1 ⇌ N#CCC1C=C1C1CC1 + hydrogen bromide, Br: 33.5 | 22.2
CCCC1=CC1CC#N ⇌ N#CCC1C=C1C1CC1 + hydrogen, [H][H]: 34.4 | 26.7
N#CCC1C(Cl)C1C1CC1 ⇌ N#CCC1C=C1C1CC1 + hydrogen chloride, Cl: 31.7 | 20.5
N#CCC1CC1(Cl)C1CC1 ⇌ N#CCC1C=C1C1CC1 + hydrogen chloride, Cl: 33.3 | 21.9
NC(=O)CC1C=C1C1CC1 ⇌ N#CCC1C=C1C1CC1 + water, O: 16.4 | 5.5
N#CCC1C=C1C1CC1Cl + hydrogen chloride, Cl ⇌ N#CCC1C=C1C1CC1 + chlorine, ClCl: 27.2 | 26.6
NC(=O)C1CC1Cl ⇌ NC(=O)C1=CC1 + hydrogen chloride, Cl: 40.6 | 29.2
NC(=O)C1CC1Br ⇌ NC(=O)C1=CC1 + hydrogen bromide, Br: 42.3 | 30.8
CC1=CC1 + formamide, NC=O ⇌ NC(=O)C1=CC1 + methane, C: -5.4 | -3.6
ammonia, N + O=C(O)C1=CC1 ⇌ NC(=O)C1=CC1 + water, O: -2.8 | -3.2
NC(=O)C1(O)CC1 ⇌ NC(=O)C1=CC1 + water, O: 39.0 | 26.1
NC(=O)C1CC1O ⇌ NC(=O)C1=CC1 + water, O: 38.4 | 25.7
NC(=O)C1(Br)CC1 ⇌ NC(=O)C1=CC1 + hydrogen bromide, Br: 42.9 | 30.9
carbamoylcyclopropane, NC(=O)C1CC1 ⇌ NC(=O)C1=CC1 + hydrogen, [H][H]: 57.0 | 47.5
NC(=O)C1C(Br)C1Br ⇌ NC(=O)C1C=C1 + bromine, BrBr: 47.1 | 35.7
CC1C=C1 + formamide, NC=O ⇌ NC(=O)C1C=C1 + methane, C: -10.7 | -8.7
NC(=O)C1CC1Br ⇌ NC(=O)C1C=C1 + hydrogen bromide, Br: 40.0 | 29.1
NC(=O)C1CC1O ⇌ NC(=O)C1C=C1 + water, O: 36.0 | 24.0
NC(=O)C1CC1Cl ⇌ NC(=O)C1C=C1 + hydrogen chloride, Cl: 38.3 | 27.4
ammonia, N + O=C(O)C1C=C1 ⇌ NC(=O)C1C=C1 + water, O: -0.6 | -0.9
carbamoylcyclopropane, NC(=O)C1CC1 ⇌ NC(=O)C1C=C1 + hydrogen, [H][H]: 54.7 | 45.7
NC(=O)C1(Cl)C=C1 + hydrogen chloride, Cl ⇌ NC(=O)C1C=C1 + chlorine, ClCl: 32.6 | 31.8